Computed effects of one substituent (isolated molecules)

**Length of the C-S bond**

substituent: molecule | length of the C-S bond (Å)
chloro: CCc1cccc(S(=O)(=O)NCCl)c1 | 1.758
methyl: CCNS(=O)(=O)c1cccc(CC)c1 | 1.766
methoxycarbonyl: CCc1cccc(S(=O)(=O)NCC(=O)OC)c1 | 1.764
mercapto: CCc1cccc(S(=O)(=O)NCS)c1 | 1.763
methylsulfonyl: CCc1cccc(S(=O)(=O)NCS(C)(=O)=O)c1 | 1.761
ethynyl: C#CCNS(=O)(=O)c1cccc(CC)c1 | 1.762
hydroxymethyl: CCc1cccc(S(=O)(=O)NCCO)c1 | 1.761
acetyl: CCc1cccc(S(=O)(=O)NCC(C)=O)c1 | 1.766
hydroxy: CCc1cccc(S(=O)(=O)NCO)c1 | 1.758
formyl: CCc1cccc(S(=O)(=O)NCC=O)c1 | 1.763
carbamoyl: CCc1cccc(S(=O)(=O)NCC(N)=O)c1 | 1.758
isopropyl: CCc1cccc(S(=O)(=O)NCC(C)C)c1 | 1.765
dimethylamino: CCc1cccc(S(=O)(=O)NCN(C)C)c1 | 1.766
acetoxy: CCc1cccc(S(=O)(=O)NCOC(C)=O)c1 | 1.766
aminomethyl: CCc1cccc(S(=O)(=O)NCCN)c1 | 1.768
carboxy: CCc1cccc(S(=O)(=O)NCC(=O)O)c1 | 1.762
nitro: CCc1cccc(S(=O)(=O)NC[N+](=O)[O-])c1 | 1.756
methoxy: CCc1cccc(S(=O)(=O)NCOC)c1 | 1.765
ethyl: CCCNS(=O)(=O)c1cccc(CC)c1 | 1.765
trifluoromethyl: CCc1cccc(S(=O)(=O)NCC(F)(F)F)c1 | 1.761
cyclopropyl: CCc1cccc(S(=O)(=O)NCC2CC2)c1 | 1.765
fluoro: CCc1cccc(S(=O)(=O)NCF)c1 | 1.760
acetamido: CCc1cccc(S(=O)(=O)NCNC(C)=O)c1 | 1.768
H: CCc1cccc(S(=O)(=O)NC)c1 | 1.765
cyano: CCc1cccc(S(=O)(=O)NCC#N)c1 | 1.758
tert-butyl: CCc1cccc(S(=O)(=O)NCC(C)(C)C)c1 | 1.765
vinyl: C=CCNS(=O)(=O)c1cccc(CC)c1 | 1.765
methylthio: CCc1cccc(S(=O)(=O)NCSC)c1 | 1.764
bromo: CCc1cccc(S(=O)(=O)NCBr)c1 | 1.757
amino: CCc1cccc(S(=O)(=O)NCN)c1 | 1.765

ethyl: CCCNS(=O)(=O)CC(N)=O | 1.788
H: CNS(=O)(=O)CC(N)=O | 1.789
cyclopropyl: NC(=O)CS(=O)(=O)NCC1CC1 | 1.786
trifluoromethyl: NC(=O)CS(=O)(=O)NCC(F)(F)F | 1.784
tert-butyl: CC(C)(C)CNS(=O)(=O)CC(N)=O | 1.783
formyl: NC(=O)CS(=O)(=O)NCC=O | 1.785
methylsulfonyl: CS(=O)(=O)CNS(=O)(=O)CC(N)=O | 1.772
hydroxymethyl: NC(=O)CS(=O)(=O)NCCO | 1.785
chloro: NC(=O)CS(=O)(=O)NCCl | 1.783
fluoro: NC(=O)CS(=O)(=O)NCF | 1.784
acetyl: CC(=O)CNS(=O)(=O)CC(N)=O | 1.791
hydroxy: NC(=O)CS(=O)(=O)NCO | 1.792
dimethylamino: CN(C)CNS(=O)(=O)CC(N)=O | 1.785
carboxy: NC(=O)CS(=O)(=O)NCC(=O)O | 1.783
carbamoyl: NC(=O)CNS(=O)(=O)CC(N)=O | 1.779
isopropyl: CC(C)CNS(=O)(=O)CC(N)=O | 1.783
methyl: CCNS(=O)(=O)CC(N)=O | 1.789
methoxycarbonyl: COC(=O)CNS(=O)(=O)CC(N)=O | 1.783
vinyl: C=CCNS(=O)(=O)CC(N)=O | 1.783
bromo: NC(=O)CS(=O)(=O)NCBr | 1.774
nitro: NC(=O)CS(=O)(=O)NC[N+](=O)[O-] | 1.790
mercapto: NC(=O)CS(=O)(=O)NCS | 1.784
cyano: N#CCNS(=O)(=O)CC(N)=O | 1.785
benzyl: NC(=O)CS(=O)(=O)NCCc1ccccc1 | 1.786
ethynyl: C#CCNS(=O)(=O)CC(N)=O | 1.786
methylthio: CSCNS(=O)(=O)CC(N)=O | 1.782
acetamido: CC(=O)NCNS(=O)(=O)CC(N)=O | 1.794
acetoxy: CC(=O)OCNS(=O)(=O)CC(N)=O | 1.778
methoxy: COCNS(=O)(=O)CC(N)=O | 1.786
aminomethyl: NCCNS(=O)(=O)CC(N)=O | 1.791
phenyl: NC(=O)CS(=O)(=O)NCc1ccccc1 | 1.789
amino: NCNS(=O)(=O)CC(N)=O | 1.784

**Length of the C=S bond**

substituent: molecule | length of the C=S bond (Å)
amino: NC(=S)Cc1ccccc1 | 1.646
carbamoyl: NC(=O)C(=S)Cc1ccccc1 | 1.622
methylthio: CSC(=S)Cc1ccccc1 | 1.630
formyl: O=CC(=S)Cc1ccccc1 | 1.621
bromo: S=C(Br)Cc1ccccc1 | 1.602
methoxy: COC(=S)Cc1ccccc1 | 1.630
trifluoromethoxy: FC(F)(F)OC(=S)Cc1ccccc1 | 1.612
H: S=CCc1ccccc1 | 1.614
hydroxy: OC(=S)Cc1ccccc1 | 1.627